Bond lengths and angles, computed (isolated molecules, atoms numbered as in the SMILES, hydrogens last)

Nc1ccc(-c2ccc(B(O)O)cc2)cc1

| bond | length (Å) |
| --- | --- |
| N1-C2 | 1.396 |
| C2:C3 | 1.396 |
| C3:C4 | 1.386 |
| C4:C5 | 1.397 |
| C5-C6 | 1.476 |
| C6:C7 | 1.399 |
| C7:C8 | 1.387 |
| C8:C9 | 1.400 |
| C9-B10 | 1.562 |
| B10-O11 | 1.362 |
| B10-O12 | 1.368 |
| C9:C13 | 1.399 |
| C13:C14 | 1.388 |
| C5:C15 | 1.397 |
| C15:C16 | 1.387 |
| C16:C2 | 1.396 |
| C14:C6 | 1.398 |
| N1-H17 | 1.006 |
| N1-H18 | 1.006 |
| C3-H19 | 1.082 |
| C4-H20 | 1.082 |
| C7-H21 | 1.082 |
| C8-H22 | 1.081 |
| O11-H23 | 0.959 |
| O12-H24 | 0.957 |
| C13-H25 | 1.085 |
| C14-H26 | 1.082 |
| C15-H27 | 1.082 |
| C16-H28 | 1.082 |

| angle | value (degrees) |
| --- | --- |
| N1-C2-C3 | 120.6 |
| N1-C2-C16 | 120.8 |
| C3-C2-C16 | 118.5 |
| C2-C3-C4 | 120.6 |
| C3-C4-C5 | 121.4 |
| C4-C5-C6 | 121.1 |
| C4-C5-C15 | 117.6 |
| C6-C5-C15 | 121.3 |
| C5-C6-C7 | 120.9 |
| C5-C6-C14 | 121.0 |
| C7-C6-C14 | 118.1 |
| C6-C7-C8 | 120.9 |
| C7-C8-C9 | 121.4 |
| C8-C9-B10 | 120.0 |

Nc1ccc(-c2ccc(Br)cc2)cc1

| bond | length (Å) |
| --- | --- |
| N1-C2 | 1.395 |
| C2:C3 | 1.396 |
| C3:C4 | 1.387 |
| C4:C5 | 1.397 |
| C5-C6 | 1.476 |
| C6:C7 | 1.398 |
| C7:C8 | 1.389 |
| C8:C9 | 1.388 |
| C9-Br10 | 1.889 |
| C9:C11 | 1.388 |
| C11:C12 | 1.389 |
| C5:C13 | 1.397 |
| C13:C14 | 1.387 |
| C14:C2 | 1.396 |
| C12:C6 | 1.398 |
| N1-H15 | 1.006 |
| N1-H16 | 1.006 |
| C3-H17 | 1.083 |
| C4-H18 | 1.082 |
| C7-H19 | 1.081 |
| C8-H20 | 1.080 |
| C11-H21 | 1.080 |
| C12-H22 | 1.081 |
| C13-H23 | 1.082 |
| C14-H24 | 1.082 |

| angle | value (degrees) |
| --- | --- |
| N1-C2-C3 | 120.7 |
| N1-C2-C14 | 120.7 |
| C3-C2-C14 | 118.5 |
| C2-C3-C4 | 120.6 |
| C3-C4-C5 | 121.4 |
| C4-C5-C6 | 121.2 |
| C4-C5-C13 | 117.7 |
| C6-C5-C13 | 121.2 |
| C5-C6-C7 | 121.0 |
| C5-C6-C12 | 120.9 |
| C7-C6-C12 | 118.1 |
| C6-C7-C8 | 121.3 |
| C7-C8-C9 | 119.1 |
| C8-C9-Br10 | 119.5 |

Nc1ccc(-c2ccc(C(F)(F)F)cc2)cc1

| bond | length (Å) |
| --- | --- |
| N1-C2 | 1.394 |
| C2:C3 | 1.396 |
| C3:C4 | 1.386 |
| C4:C5 | 1.397 |
| C5-C6 | 1.476 |
| C6:C7 | 1.397 |
| C7:C8 | 1.389 |
| C8:C9 | 1.389 |
| C9-C10 | 1.497 |
| C10-F11 | 1.337 |
| C10-F12 | 1.343 |
| C10-F13 | 1.339 |
| C9:C14 | 1.391 |
| C14:C15 | 1.386 |
| C5:C16 | 1.397 |
| C16:C17 | 1.386 |
| C17:C2 | 1.396 |
| C15:C6 | 1.399 |
| N1-H18 | 1.006 |
| N1-H19 | 1.006 |
| C3-H20 | 1.082 |
| C4-H21 | 1.082 |
| C7-H22 | 1.081 |
| C8-H23 | 1.080 |
| C14-H24 | 1.081 |
| C15-H25 | 1.081 |
| C16-H26 | 1.082 |
| C17-H27 | 1.082 |

| angle | value (degrees) |
| --- | --- |
| N1-C2-C3 | 120.7 |
| N1-C2-C17 | 120.7 |
| C3-C2-C17 | 118.5 |
| C2-C3-C4 | 120.6 |
| C3-C4-C5 | 121.3 |
| C4-C5-C6 | 121.0 |
| C4-C5-C16 | 117.7 |
| C6-C5-C16 | 121.2 |
| C5-C6-C7 | 121.0 |
| C5-C6-C15 | 120.7 |
| C7-C6-C15 | 118.3 |
| C6-C7-C8 | 121.0 |
| C7-C8-C9 | 119.8 |
| C8-C9-C10 | 120.6 |

Nc1ccc(-c2ccc(CO)cc2)cc1

| bond | length (Å) |
| --- | --- |
| N1-C2 | 1.396 |
| C2:C3 | 1.396 |
| C3:C4 | 1.387 |
| C4:C5 | 1.397 |
| C5-C6 | 1.477 |
| C6:C7 | 1.401 |
| C7:C8 | 1.386 |
| C8:C9 | 1.396 |
| C9-C10 | 1.502 |
| C10-O11 | 1.423 |
| C9:C12 | 1.391 |
| C12:C13 | 1.391 |
| C5:C14 | 1.397 |
| C14:C15 | 1.387 |
| C15:C2 | 1.396 |
| C13:C6 | 1.396 |
| N1-H16 | 1.006 |
| N1-H17 | 1.006 |
| C3-H18 | 1.083 |
| C4-H19 | 1.082 |
| C7-H20 | 1.082 |
| C8-H21 | 1.082 |
| C10-H22 | 1.089 |
| C10-H23 | 1.094 |
| O11-H24 | 0.960 |
| C12-H25 | 1.083 |
| C13-H26 | 1.082 |
| C14-H27 | 1.082 |
| C15-H28 | 1.082 |

| angle | value (degrees) |
| --- | --- |
| N1-C2-C3 | 120.8 |
| N1-C2-C15 | 120.6 |
| C3-C2-C15 | 118.5 |
| C2-C3-C4 | 120.6 |
| C3-C4-C5 | 121.4 |
| C4-C5-C6 | 121.3 |
| C4-C5-C14 | 117.6 |
| C6-C5-C14 | 121.1 |
| C5-C6-C7 | 120.9 |
| C5-C6-C13 | 121.0 |
| C7-C6-C13 | 118.1 |
| C6-C7-C8 | 121.0 |
| C7-C8-C9 | 120.7 |
| C8-C9-C10 | 120.4 |

Nc1ccc(-c2ccc([SiH3])cc2)cc1

| bond | length (Å) |
| --- | --- |
| N1-C2 | 1.395 |
| C2:C3 | 1.396 |
| C3:C4 | 1.387 |
| C4:C5 | 1.397 |
| C5-C6 | 1.476 |
| C6:C7 | 1.397 |
| C7:C8 | 1.389 |
| C8:C9 | 1.399 |
| C9-Si10 | 1.860 |
| C9:C11 | 1.400 |
| C11:C12 | 1.388 |
| C5:C13 | 1.397 |
| C13:C14 | 1.387 |
| C14:C2 | 1.396 |
| C12:C6 | 1.399 |
| N1-H15 | 1.006 |
| N1-H16 | 1.006 |
| C3-H17 | 1.082 |
| C4-H18 | 1.082 |
| C7-H19 | 1.082 |
| C8-H20 | 1.083 |
| Si10-H21 | 1.477 |
| Si10-H22 | 1.478 |
| Si10-H23 | 1.477 |
| C11-H24 | 1.083 |
| C12-H25 | 1.082 |
| C13-H26 | 1.082 |
| C14-H27 | 1.082 |

| angle | value (degrees) |
| --- | --- |
| N1-C2-C3 | 120.7 |
| N1-C2-C14 | 120.7 |
| C3-C2-C14 | 118.5 |
| C2-C3-C4 | 120.5 |
| C3-C4-C5 | 121.4 |
| C4-C5-C6 | 121.1 |
| C4-C5-C13 | 117.6 |
| C6-C5-C13 | 121.2 |
| C5-C6-C7 | 121.0 |
| C5-C6-C12 | 120.9 |
| C7-C6-C12 | 118.1 |
| C6-C7-C8 | 120.9 |
| C7-C8-C9 | 121.3 |
| C8-C9-Si10 | 121.2 |

Nc1ccc(C=O)cc1

| bond | length (Å) |
| --- | --- |
| N1-C2 | 1.385 |
| C2:C3 | 1.403 |
| C3:C4 | 1.380 |
| C4:C5 | 1.398 |
| C5-C6 | 1.468 |
| C6=O7 | 1.212 |
| C5:C8 | 1.393 |
| C8:C9 | 1.385 |
| C9:C2 | 1.398 |
| N1-H10 | 1.005 |
| N1-H11 | 1.005 |
| C3-H12 | 1.082 |
| C4-H13 | 1.081 |
| C6-H14 | 1.106 |
| C8-H15 | 1.083 |
| C9-H16 | 1.082 |

| angle | value (degrees) |
| --- | --- |
| N1-C2-C3 | 120.2 |
| N1-C2-C9 | 120.5 |
| C3-C2-C9 | 119.2 |
| C2-C3-C4 | 120.4 |
| C3-C4-C5 | 120.4 |
| C4-C5-C6 | 121.0 |
| C4-C5-C8 | 119.1 |
| C6-C5-C8 | 119.9 |
| C5-C6-O7 | 124.8 |
| C5-C8-C9 | 120.8 |
| C8-C9-C2 | 120.0 |